## Computed bond dissociation enthalpy by substituent (gas phase, 298.15 K, machine-learned potential, ±0.02 eV)

substituent: molecule | product | bond dissociation enthalpy (eV)
trifluoromethyl: CCc1cc(C(F)(F)F)ccn1 | CCc1[c]c(C(F)(F)F)ccn1 + [H] | 4.949
methyl: CCc1cc(C)ccn1 | CCc1[c]c(C)ccn1 + [H] | 4.884
nitro: CCc1cc([N+](=O)[O-])ccn1 | CCc1[c]c([N+](=O)[O-])ccn1 + [H] | 5.016
hydroxy: CCc1cc(O)ccn1 | CCc1[c]c(O)ccn1 + [H] | 4.913
ethynyl: C#Cc1ccnc(CC)c1 | C#Cc1[c]c(CC)ncc1 + [H] | 4.943
methoxycarbonyl: CCc1cc(C(=O)OC)ccn1 | CCc1[c]c(C(=O)OC)ccn1 + [H] | 4.936
methoxy: CCc1cc(OC)ccn1 | CCc1[c]c(OC)ccn1 + [H] | 4.886
fluoro: CCc1cc(F)ccn1 | CCc1[c]c(F)ccn1 + [H] | 4.996